Calculated bond lengths and angles (isolated molecules, atoms numbered as in the SMILES, hydrogens last)

CO/C=C/C1CC1:

bond	length (Å)
C1-O2	1.413
O2-C3	1.355
C3=C4	1.336
C4-C5	1.483
C5-C6	1.507
C6-C7	1.504
C7-C5	1.502
C1-H8	1.085
C1-H9	1.092
C1-H10	1.092
C3-H11	1.081
C4-H12	1.082
C5-H13	1.083
C6-H14	1.079
C6-H15	1.080
C7-H16	1.079
C7-H17	1.079

angle	value (degrees)
C1-O2-C3	115.8
O2-C3-C4	127.8
C3-C4-C5	122.4
C4-C5-C6	119.7
C4-C5-C7	121.2
C6-C5-C7	60.0
C5-C6-C7	59.8
C6-C7-C5	60.2

COC(=O)[C@@H]1CCC[C@@H](C#N)N1:

bond	length (Å)
C1-O2	1.434
O2-C3	1.337
C3=O4	1.205
C3-C5	1.512
C5-C6	1.523
C6-C7	1.526
C7-C8	1.524
C8-C9	1.530
C9-C10	1.486
C10#N11	1.157
C9-N12	1.451
N12-C5	1.454
C1-H13	1.083
C1-H14	1.086
C1-H15	1.087
C5-H16	1.104
C6-H17	1.088
C6-H18	1.092
C7-H19	1.090
C7-H20	1.093
C8-H21	1.090
C8-H22	1.090
C9-H23	1.089
N12-H24	1.012

angle	value (degrees)
C1-O2-C3	114.3
O2-C3-O4	123.9
O2-C3-C5	112.0
O4-C3-C5	124.0
C3-C5-C6	114.6
C3-C5-N12	107.7
C6-C5-N12	109.4
C5-C6-C7	109.5
C6-C7-C8	111.2
C7-C8-C9	110.7
C8-C9-C10	110.0
C8-C9-N12	109.0
C10-C9-N12	112.5
C9-C10-N11	177.2

OC[C@@H](Cl)Nc1nonc1F:

bond	length (Å)
O1-C2	1.409
C2-C3	1.516
C3-Cl4	1.836
C3-N5	1.418
N5-C6	1.377
C6:N7	1.302
N7:O8	1.382
O8:N9	1.365
N9:C10	1.290
C10-F11	1.314
C10:C6	1.423
O1-H12	0.962
C2-H13	1.088
C2-H14	1.090
C3-H15	1.085
N5-H16	1.012

angle	value (degrees)
O1-C2-C3	111.1
C2-C3-Cl4	107.6
C2-C3-N5	109.5
Cl4-C3-N5	112.3
C3-N5-C6	119.6
N5-C6-N7	123.6
N5-C6-C10	129.0
N7-C6-C10	107.3
C6-N7-O8	105.7
N7-O8-N9	111.5
O8-N9-C10	104.6
N9-C10-F11	122.4
N9-C10-C6	110.8
F11-C10-C6	126.8

CP(C)[C@@H]1CCN([C@@H](N)CCO)[C@@H](F)O1:

bond	length (Å)
C1-P2	1.836
P2-C3	1.838
P2-C4	1.858
C4-C5	1.514
C5-C6	1.519
C6-N7	1.464
N7-C8	1.483
C8-N9	1.449
C8-C10	1.524
C10-C11	1.522
C11-O12	1.412
N7-C13	1.419
C13-F14	1.421
C13-O15	1.368
O15-C4	1.438
C1-H16	1.090
C1-H17	1.089
C1-H18	1.089
C3-H19	1.090
C3-H20	1.089
C3-H21	1.090
C4-H22	1.096
C5-H23	1.090
C5-H24	1.090
C6-H25	1.087
C6-H26	1.099
C8-H27	1.098
N9-H28	1.012
N9-H29	1.011
C10-H30	1.090
C10-H31	1.093
C11-H32	1.089
C11-H33	1.097
O12-H34	0.967
C13-H35	1.083

angle	value (degrees)
C1-P2-C3	100.0
C1-P2-C4	101.0
C3-P2-C4	98.7
P2-C4-C5	119.1
P2-C4-O15	104.5
C5-C4-O15	108.7
C4-C5-C6	108.9
C5-C6-N7	110.0
C6-N7-C8	111.3
C6-N7-C13	111.8
C8-N7-C13	114.3
N7-C8-N9	114.6
N7-C8-C10	109.8
N9-C8-C10	108.3

CP(C)[C@@H]1CCN([C@H](N)CCO)[C@@H](F)O1:

bond	length (Å)
C1-P2	1.839
P2-C3	1.835
P2-C4	1.859
C4-C5	1.516
C5-C6	1.521
C6-N7	1.462
N7-C8	1.482
C8-N9	1.448
C8-C10	1.524
C10-C11	1.520
C11-O12	1.416
N7-C13	1.418
C13-F14	1.416
C13-O15	1.368
O15-C4	1.440
C1-H16	1.089
C1-H17	1.090
C1-H18	1.090
C3-H19	1.089
C3-H20	1.090
C3-H21	1.090
C4-H22	1.096
C5-H23	1.090
C5-H24	1.091
C6-H25	1.089
C6-H26	1.095
C8-H27	1.093
N9-H28	1.011
N9-H29	1.011
C10-H30	1.093
C10-H31	1.091
C11-H32	1.088
C11-H33	1.097
O12-H34	0.966
C13-H35	1.087

angle	value (degrees)
C1-P2-C3	100.1
C1-P2-C4	98.8
C3-P2-C4	100.8
P2-C4-C5	118.9
P2-C4-O15	104.3
C5-C4-O15	109.3
C4-C5-C6	109.4
C5-C6-N7	108.8
C6-N7-C8	115.4
C6-N7-C13	112.8
C8-N7-C13	113.4
N7-C8-N9	116.7
N7-C8-C10	110.8
N9-C8-C10	109.1

COC(=O)[C@@H]1CN[C@@]2(CO)CC[C@@H](CN)C[C@H]12:

bond	length (Å)
C1-O2	1.432
O2-C3	1.344
C3=O4	1.205
C3-C5	1.509
C5-C6	1.551
C6-N7	1.479
N7-C8	1.471
C8-C9	1.536
C9-O10	1.415
C8-C11	1.520
C11-C12	1.537
C12-C13	1.540
C13-C14	1.529
C14-N15	1.463
C13-C16	1.541
C16-C17	1.518
C17-C5	1.548
C17-C8	1.532
C1-H18	1.087
C1-H19	1.084
C1-H20	1.087
C5-H21	1.089
C6-H22	1.088
C6-H23	1.087
N7-H24	1.013
C9-H25	1.092
C9-H26	1.087
O10-H27	0.965
C11-H28	1.095
C11-H29	1.090
C12-H30	1.091
C12-H31	1.092
C13-H32	1.092
C14-H33	1.091
C14-H34	1.097
N15-H35	1.011
N15-H36	1.011
C16-H37	1.090
C16-H38	1.093
C17-H39	1.095

angle	value (degrees)
C1-O2-C3	114.6
O2-C3-O4	122.9
O2-C3-C5	110.3
O4-C3-C5	126.8
C3-C5-C6	113.7
C3-C5-C17	113.7
C6-C5-C17	102.8
C5-C6-N7	108.3
C6-N7-C8	104.8
N7-C8-C9	105.4
N7-C8-C11	114.6
N7-C8-C17	103.7
C9-C8-C11	110.7
C9-C8-C17	114.5